Isomers of C8H16O2, calculated (isolated molecules, 298.15 K, machine-learned potential, ±0.5 kcal/mol):

| isomer | enthalpy above the lowest of these (kcal/mol) |
| --- | --- |
| CC(C)C(C)(C)CC(=O)O | 0.0 |
| CC(C)[C@@H](C)CCC(=O)O | 0.4 |
| C=CCCC(C)(OC)OC | 48.0 |